**Bonds broken and formed, computed (isolated molecules, 298.15 K, bond dissociation enthalpies in kJ/mol, from a machine-learned potential, ±3 kJ/mol)**

NC(=O)N1CCOC(Cc2ccccc2)C1 + BrBr -> NC(=O)N1CCOC(Br)C1 + BrCc1ccccc1; broken C-C in NC(=O)N1CCOC(Cc2ccccc2)C1 326.7, Br-Br in BrBr 192.5; formed C-Br in NC(=O)N1CCOC(Br)C1 298.6, C-Br in BrCc1ccccc1 244.8; ΔH 519.2 - 543.4 = -24.2 kJ/mol